Calculated bonds broken and formed (gas phase, 298.15 K, bond dissociation enthalpies in kJ/mol, ±2 kJ/mol):

O=c1ccoc(Cc2ccccc2)c1 + [H][H] → Cc1ccccc1 + O=c1ccocc1; broken C-C in O=c1ccoc(Cc2ccccc2)c1 394.3, H-H in [H][H] 435.4; formed C-H in Cc1ccccc1 374.7, C-H in O=c1ccocc1 472.2; ΔH 829.7 - 846.9 = -17.2 kJ/mol

O=c1ccoc([N+](=O)[O-])c1 + ClCl → O=c1ccoc([N+](=O)[O-])c1Cl + Cl; broken C-H in O=c1ccoc([N+](=O)[O-])c1 496.3, Cl-Cl in ClCl 242.0; formed C-Cl in O=c1ccoc([N+](=O)[O-])c1Cl 392.6, H-Cl in Cl 431.1; ΔH 738.3 - 823.7 = -85.4 kJ/mol

C#CCN(C(=O)O)C(=O)O + O → OO + C#CCN(C=O)C(=O)O; broken O-C in C#CCN(C(=O)O)C(=O)O 462.2, O-H in O 496.4; formed O-O in OO 209.5, C-H in C#CCN(C=O)C(=O)O 403.0; ΔH 958.6 - 612.5 = 346.1 kJ/mol

C#CCN(C(=O)O)N(C)C + [H][H] → O=CO + C#CCNN(C)C; broken C-N in C#CCN(C(=O)O)N(C)C 332.5, H-H in [H][H] 435.4; formed C-H in O=CO 411.6, N-H in C#CCNN(C)C 336.8; ΔH 767.9 - 748.4 = 19.5 kJ/mol